Isomers of C10H14 (computed, isolated molecules, 298.15 K, from a machine-learned potential, ±0.5 kcal/mol):

{"isomer": "CCCc1ccc(C)cc1", "relative_enthalpy_kcal_per_mol": 0.0}
{"isomer": "CCCCc1ccccc1", "relative_enthalpy_kcal_per_mol": 2.3}
{"isomer": "CC#C[C@H]1C=CCC[C@@H]1C", "relative_enthalpy_kcal_per_mol": 47.3}
{"isomer": "C#C[C@@H]1CC[C@@H](C=C)CC1", "relative_enthalpy_kcal_per_mol": 52.4}
{"isomer": "C#CC(=C)/C=C/C(C)(C)C", "relative_enthalpy_kcal_per_mol": 62.1}
{"isomer": "C=CCC1=C[C@H](C(=C)C)C1", "relative_enthalpy_kcal_per_mol": 63.5}
{"isomer": "C=CCCC=C=CC(=C)C", "relative_enthalpy_kcal_per_mol": 65.4}
{"isomer": "C#CC1=C[C@H](C(C)(C)C)C1", "relative_enthalpy_kcal_per_mol": 71.6}
{"isomer": "C#CC[C@H]1C=C(C(C)C)C1", "relative_enthalpy_kcal_per_mol": 74.6}
{"isomer": "C#CC[C@H]1CC[C@@H]1CC=C", "relative_enthalpy_kcal_per_mol": 75.5}
{"isomer": "C#CC/C(=C\\CC)C1CC1", "relative_enthalpy_kcal_per_mol": 78.2}
{"isomer": "C(#CC1CCC1)CC1CC1", "relative_enthalpy_kcal_per_mol": 81.4}